A relaxed molecule, calculated positions (Å). Atoms in the order of the SMILES, hydrogens last

CC(=O)c1c[nH]c2ccccc12

Bonds of each atom but hydrogen, with their lengths:
C1: C2 1.511, H13 1.089, H14 1.086, H15 1.089
C2: C1 1.511, O3 1.219, C4 1.462
O3: C2 1.219
C4: C2 1.462, C5 1.376, C12 1.442
C5: C4 1.376, N6 1.364, H16 1.076
N6: C5 1.364, C7 1.383, H17 1.002
C7: N6 1.383, C8 1.393, C12 1.407
C8: C7 1.393, C9 1.383, H18 1.081
C9: C8 1.383, C10 1.406, H19 1.080
C10: C9 1.406, C11 1.384, H20 1.080
C11: C10 1.384, C12 1.402, H21 1.079
C12: C4 1.442, C7 1.407, C11 1.402

Double bond: C2=O3
Aromatic bonds: C4:C5, C4:C12, C5:N6, N6:C7, C7:C8, C7:C12, C8:C9, C9:C10, C10:C11, C11:C12

{"atoms": ["C", "C", "O", "C", "C", "N", "C", "C", "C", "C", "C", "C", "H", "H", "H", "H", "H", "H", "H", "H", "H"],
 "positions": [[-2.239, -1.98, 1.808], [-1.677, -0.644, 1.38], [-2.15, 0.399, 1.799], [-0.55, -0.646, 0.448], [0.066, -1.752, -0.09], [1.077, -1.36, -0.917], [1.142, 0.021, -0.941], [2.004, 0.862, -1.641], [1.829, 2.223, -1.47], [0.824, 2.73, -0.627], [-0.028, 1.889, 0.067], [0.13, 0.505, -0.092], [-1.476, -2.568, 2.317], [-3.075, -1.811, 2.48], [-2.577, -2.548, 0.942], [-0.145, -2.797, 0.059], [1.672, -1.978, -1.435], [2.776, 0.471, -2.289], [2.475, 2.911, -1.996], [0.719, 3.8, -0.52], [-0.8, 2.272, 0.716]]}